# Isomers, computed (gas phase, 298.15 K, machine-learned potential, ±0.2 kcal/mol)

## C6H8N2O4

{"isomer": "O=[N+]([O-])[C@H]1C=CCC[C@@H]1[N+](=O)[O-]", "relative_enthalpy_kcal_per_mol": 0.0}
{"isomer": "O=[N+]([O-])[C@H]1C=CCC[C@H]1[N+](=O)[O-]", "relative_enthalpy_kcal_per_mol": 1.6}

## C9H14F3N3O4

{"isomer": "N[C@]1(/C=N/O)CNCC[C@@]1(O)C(=O)OCC(F)(F)F", "relative_enthalpy_kcal_per_mol": 0.0}
{"isomer": "N[C@]1(/C=N/O)CNCC[C@]1(O)C(=O)OCC(F)(F)F", "relative_enthalpy_kcal_per_mol": 1.1}
{"isomer": "N[C@]1(/C=N\\O)CNCC[C@@]1(O)C(=O)OCC(F)(F)F", "relative_enthalpy_kcal_per_mol": 2.5}
{"isomer": "N[C@]1(/C=N\\O)CNCC[C@]1(O)C(=O)OCC(F)(F)F", "relative_enthalpy_kcal_per_mol": 3.3}

## C3H8NO3P

{"isomer": "NC/C=C\\P(=O)(O)O", "relative_enthalpy_kcal_per_mol": 0.0}
{"isomer": "NC/C=C/P(=O)(O)O", "relative_enthalpy_kcal_per_mol": 2.5}